Reaction energies, computed (gas phase, 298.15 K, from a machine-learned potential, ±0.03 eV)

reaction: type; ΔH (eV); ΔG (eV)
O=S1CCC2COCC21 + water, O = C1CC2COCC2S1 + hydrogen peroxide, OO: reverse of the oxidation of the sulfur atom with hydrogen peroxide; 2.266; 2.209